**Computed conformers (isolated molecules, atoms numbered as in the SMILES, hydrogens last, from a machine-learned potential, ±0.1 kcal/mol)**

C=C[C@H](Br)O/C=C\c1cccs1:

conformer	shape	relative energy (kcal/mol)
1	C1-C2-C3-Br4 -110°; C2-C3-O5-C6 -170°; C3-O5-C6-C7 -163°; C6-C7-C8-C9 179°	0.00
2	C1-C2-C3-Br4 124°; C2-C3-O5-C6 -166°; C3-O5-C6-C7 -178°; C6-C7-C8-C9 8°	0.58
3	C1-C2-C3-Br4 -111°; C2-C3-O5-C6 -170°; C3-O5-C6-C7 -177°; C6-C7-C8-C9 -2°	0.76
4	C1-C2-C3-Br4 -111°; C2-C3-O5-C6 -172°; C3-O5-C6-C7 165°; C6-C7-C8-C9 -1°	0.82
5	C1-C2-C3-Br4 -10°; C2-C3-O5-C6 57°; C3-O5-C6-C7 -169°; C6-C7-C8-C9 -1°	2.21

CNc1ccccc1Cc1[nH]c(C)c(N)c1C:

conformer	shape	relative energy (kcal/mol)
1	C1-N2-C3-C4 -13°; C7-C8-C9-C10 115°; C8-C9-C10-N11 -39°; C12-C14-N15-H32 -131°	0.00
2	C1-N2-C3-C4 -12°; C7-C8-C9-C10 115°; C8-C9-C10-N11 -39°; C12-C14-N15-H32 25°	0.34
3	C1-N2-C3-C4 13°; C7-C8-C9-C10 -123°; C8-C9-C10-N11 -132°; C12-C14-N15-H32 -50°	2.23
4	C1-N2-C3-C4 -18°; C7-C8-C9-C10 -98°; C8-C9-C10-N11 -55°; C12-C14-N15-H32 134°	2.37
5	C1-N2-C3-C4 16°; C7-C8-C9-C10 98°; C8-C9-C10-N11 57°; C12-C14-N15-H32 12°	2.44

CC(C)(C)[C@H]1OCSC[C@H]1C(=O)NC1(C(=O)O)CCCC1:

conformer	shape	relative energy (kcal/mol)
1	C1-C2-C5-O6 -180°; C9-C10-C11-O12 -100°; C10-C11-N13-C14 -174°; C11-N13-C14-C15 -69°; N13-C14-C15-O16 -126°; C2 on C5 equatorial; C11 on C10 axial; hydrogen bond N13-H···O6 2.11 Å; hydrogen bond O17-H···O12 1.68 Å	0.00
2	C1-C2-C5-O6 62°; C9-C10-C11-O12 -96°; C10-C11-N13-C14 -176°; C11-N13-C14-C15 177°; N13-C14-C15-O16 1°; C2 on C5 equatorial; C11 on C10 axial; hydrogen bond N13-H···O6 2.13 Å	2.08
3	C1-C2-C5-O6 63°; C9-C10-C11-O12 -93°; C10-C11-N13-C14 -174°; C11-N13-C14-C15 -177°; N13-C14-C15-O16 166°; C2 on C5 equatorial; C11 on C10 axial; hydrogen bond N13-H···O6 2.11 Å	4.02
4	C1-C2-C5-O6 -53°; C9-C10-C11-O12 -118°; C10-C11-N13-C14 -172°; C11-N13-C14-C15 -166°; N13-C14-C15-O16 -146°; C2 on C5 equatorial; C11 on C10 axial	6.53

CC(C)(C)[C@H]1OCSC[C@@H]1C(=O)NC1(C(=O)O)CCCC1:

conformer	shape	relative energy (kcal/mol)
1	C1-C2-C5-O6 58°; C9-C10-C11-O12 -74°; C10-C11-N13-C14 -168°; C11-N13-C14-C15 -63°; N13-C14-C15-O16 149°; C2 on C5 equatorial; C11 on C10 equatorial	0.00
2	C1-C2-C5-O6 -68°; C9-C10-C11-O12 117°; C10-C11-N13-C14 168°; C11-N13-C14-C15 -54°; N13-C14-C15-O16 153°; C2 on C5 equatorial; C11 on C10 equatorial	1.14
3	C1-C2-C5-O6 -61°; C9-C10-C11-O12 -74°; C10-C11-N13-C14 -176°; C11-N13-C14-C15 177°; N13-C14-C15-O16 0°	1.81
4	C1-C2-C5-O6 65°; C9-C10-C11-O12 -98°; C10-C11-N13-C14 -167°; C11-N13-C14-C15 54°; N13-C14-C15-O16 -155°	2.02
5	C1-C2-C5-O6 64°; C9-C10-C11-O12 -118°; C10-C11-N13-C14 174°; C11-N13-C14-C15 -56°; N13-C14-C15-O16 154°	2.22

CCCC(=O)O/N=C/NC(C)=O:

conformer	shape	relative energy (kcal/mol)
1	C1-C2-C3-C4 -67°; C2-C3-C4-O5 -22°; C3-C4-O6-N7 177°; C4-O6-N7-C8 178°; N7-C8-N9-C10 180°	0.00
2	C1-C2-C3-C4 68°; C2-C3-C4-O5 27°; C3-C4-O6-N7 -176°; C4-O6-N7-C8 -173°; N7-C8-N9-C10 -180°	0.02
3	C1-C2-C3-C4 -57°; C2-C3-C4-O5 114°; C3-C4-O6-N7 175°; C4-O6-N7-C8 169°; N7-C8-N9-C10 179°	0.71
4	C1-C2-C3-C4 178°; C2-C3-C4-O5 -93°; C3-C4-O6-N7 -177°; C4-O6-N7-C8 177°; N7-C8-N9-C10 179°	0.79

Sc1ccc[nH]1:

conformer	shape	relative energy (kcal/mol)
1	H7-S1-C2-C3 95°	0.00
2	H7-S1-C2-C3 180°	4.11